Calculated geometry (isolated molecules, Å, at the energy minimum)

FC(F)(F)OCOC(=S)CBr, C4H4BrF3O2S:

15
FC(F)(F)OCOC(=S)CBr
F 1.386 0.054 3.267
C 0.399 0.168 2.403
F 0.486 1.362 1.818
F -0.758 0.144 3.070
O 0.505 -0.849 1.522
C -0.566 -1.028 0.622
O -0.577 -0.044 -0.387
C 0.285 -0.165 -1.413
S 1.383 -1.337 -1.622
C 0.090 0.975 -2.360
Br -1.588 0.749 -3.316
H -0.412 -2.011 0.193
H -1.520 -0.931 1.128
H 0.012 1.916 -1.823
H 0.875 0.996 -3.103

Rotational constants (GHz): 1.346, 0.291, 0.262

CC(C)(C)[C@H](c1ccccc1)[C@@H]1CO1, C13H18O:

32
CC(C)(C)[C@H](c1ccccc1)[C@@H]1CO1
C -1.683 0.499 -1.427
C -0.598 1.324 -0.737
C -1.182 2.691 -0.371
C 0.560 1.543 -1.709
C -0.044 0.638 0.549
C 0.698 -0.654 0.291
C 2.090 -0.668 0.400
C 2.824 -1.825 0.161
C 2.171 -3.000 -0.189
C 0.784 -3.005 -0.292
C 0.053 -1.846 -0.055
C -1.078 0.536 1.652
C -1.081 -0.516 2.667
O -2.049 -0.515 1.610
H -2.493 0.249 -0.742
H -2.101 1.074 -2.255
H -1.281 -0.426 -1.837
H -2.107 2.601 0.196
H -0.474 3.282 0.214
H -1.410 3.246 -1.281
H 0.202 2.044 -2.610
H 1.017 0.599 -2.004
H 1.334 2.169 -1.260
H 0.698 1.343 0.944
H 2.608 0.244 0.673
H 3.901 -1.807 0.251
H 2.734 -3.903 -0.377
H 0.265 -3.916 -0.556
H -1.024 -1.871 -0.114
H -1.504 1.487 1.951
H -0.349 -1.311 2.606
H -1.484 -0.305 3.649

Rotational constants (GHz): 0.999, 0.574, 0.464

CC(C)[C@H]1CC[C@H]2C[C@H](S)C[C@@](O)(C#N)[C@@H]2S1, C13H21NOS2:

38
CC(C)[C@H]1CC[C@H]2C[C@H](S)C[C@@](O)(C#N)[C@@H]2S1
C -1.886 -1.101 3.001
C -1.944 -0.121 1.835
C -3.225 0.707 1.922
C -1.852 -0.860 0.489
C -2.107 -0.000 -0.746
C -1.060 1.087 -0.946
C 0.334 0.533 -1.220
C 1.329 1.665 -1.448
C 2.724 1.161 -1.808
S 2.861 0.591 -3.535
C 3.222 0.154 -0.771
C 2.215 -0.949 -0.425
O 2.131 -1.834 -1.523
C 2.746 -1.675 0.759
N 3.186 -2.216 1.681
C 0.838 -0.348 -0.078
S -0.267 -1.741 0.312
H -2.745 -1.775 2.969
H -0.980 -1.701 2.977
H -1.919 -0.566 3.949
H -1.091 0.559 1.916
H -3.241 1.530 1.209
H -4.099 0.080 1.737
H -3.327 1.130 2.921
H -2.582 -1.676 0.505
H -2.119 -0.652 -1.622
H -3.098 0.448 -0.671
H -1.349 1.716 -1.790
H -1.023 1.743 -0.070
H 0.284 -0.083 -2.124
H 0.964 2.327 -2.233
H 1.400 2.257 -0.527
H 3.413 2.007 -1.791
H 2.364 -0.634 -3.343
H 4.147 -0.319 -1.098
H 3.433 0.693 0.156
H 1.357 -2.398 -1.390
H 0.963 0.260 0.824

Rotational constants (GHz): 0.629, 0.278, 0.223

CC(C)[C@H]1CC[C@@H]2C[C@H](S)C[C@](O)(C#N)[C@H]2S1, C13H21NOS2:

38
CC(C)[C@H]1CC[C@@H]2C[C@H](S)C[C@](O)(C#N)[C@H]2S1
C 3.762 1.467 0.213
C 2.551 1.741 1.100
C 2.997 1.799 2.560
C 1.450 0.691 0.894
C 0.253 0.882 1.823
C -0.859 -0.151 1.649
C -1.423 -0.191 0.237
C -2.576 -1.173 0.066
C -3.262 -0.926 -1.283
S -4.306 -2.322 -1.800
C -2.266 -0.440 -2.352
C -0.844 -0.955 -2.153
O -0.086 -0.426 -3.217
C -0.822 -2.438 -2.243
N -0.794 -3.594 -2.287
C -0.306 -0.565 -0.738
S 0.921 0.763 -0.854
H 4.532 2.220 0.383
H 3.511 1.474 -0.845
H 4.190 0.491 0.450
H 2.130 2.715 0.828
H 2.217 2.167 3.222
H 3.854 2.464 2.657
H 3.303 0.810 2.908
H 1.883 -0.303 1.056
H 0.604 0.835 2.855
H -0.151 1.886 1.663
H -0.481 -1.146 1.907
H -1.663 0.070 2.354
H -1.774 0.814 -0.018
H -2.195 -2.197 0.115
H -3.305 -1.072 0.871
H -3.995 -0.129 -1.152
H -3.333 -3.239 -1.865
H -2.603 -0.709 -3.350
H -2.183 0.647 -2.314
H 0.850 -0.530 -3.012
H 0.219 -1.431 -0.326

Rotational constants (GHz): 0.818, 0.219, 0.193

CC(C)[C@H]1CC[C@@H]2C[C@H](S)C[C@@](O)(C#N)[C@@H]2S1, C13H21NOS2:

38
CC(C)[C@H]1CC[C@@H]2C[C@H](S)C[C@@](O)(C#N)[C@@H]2S1
C -3.437 -0.567 -0.308
C -2.321 -1.243 -1.097
C -2.376 -2.751 -0.867
C -0.935 -0.702 -0.719
C 0.196 -1.407 -1.481
C 1.480 -0.590 -1.695
C 1.789 0.386 -0.562
C 1.881 -0.331 0.792
C 1.936 0.620 1.979
S 1.995 -0.271 3.559
C 0.781 1.609 1.922
C 0.829 2.449 0.643
O -0.191 3.421 0.629
C 2.103 3.199 0.609
N 3.138 3.713 0.570
C 0.797 1.560 -0.625
S -0.915 1.088 -1.043
H -3.492 0.503 -0.502
H -3.282 -0.708 0.764
H -4.400 -1.007 -0.567
H -2.471 -1.045 -2.164
H -1.649 -3.292 -1.469
H -3.366 -3.131 -1.116
H -2.186 -2.982 0.184
H -0.819 -0.845 0.357
H -0.185 -1.706 -2.460
H 0.434 -2.328 -0.946
H 1.397 -0.017 -2.621
H 2.318 -1.277 -1.824
H 2.770 0.831 -0.752
H 1.031 -0.999 0.938
H 2.769 -0.965 0.787
H 2.879 1.173 1.969
H 0.807 -0.876 3.425
H 0.791 2.279 2.780
H -0.172 1.072 1.924
H -1.011 2.941 0.448
H 1.090 2.195 -1.462

Rotational constants (GHz): 0.523, 0.288, 0.247

C[Si](C)(C)C[P@H][SiH3], C4H15PSi2:

22
C[Si](C)(C)C[P@H][SiH3]
C -2.168 0.352 0.455
Si -0.758 -0.809 0.067
C -0.709 -2.187 1.328
C -0.962 -1.519 -1.646
C 0.872 0.126 0.161
P 0.963 1.551 -1.030
Si 2.797 2.553 -0.229
H -2.047 0.806 1.440
H -3.119 -0.183 0.449
H -2.236 1.157 -0.278
H -0.591 -1.794 2.338
H -1.629 -2.774 1.304
H 0.123 -2.866 1.135
H -0.981 -0.733 -2.402
H -0.143 -2.197 -1.890
H -1.894 -2.082 -1.722
H 1.672 -0.566 -0.116
H 1.061 0.443 1.189
H 0.071 2.429 -0.371
H 2.745 2.713 1.241
H 3.958 1.702 -0.563
H 2.973 3.876 -0.859

Rotational constants (GHz): 2.579, 0.635, 0.616